**Heats of reaction (computed, isolated molecules, 298.15 K, from a machine-learned potential, ±0.7 kcal/mol)**

reaction: type; reaction enthalpy (kcal/mol); Gibbs energy of reaction (kcal/mol)
C#CC=CC(=C)CC(=O)O + bromine, BrBr ⇌ C#CC=CC(Br)(CBr)CC(=O)O: addition of bromine to the C=C bond; -22.1; -10.5
C#CC=CC(=C)CC(=O)O + hydrogen, [H][H] ⇌ C#CCCC(=C)CC(=O)O: hydrogenation of the C=C bond; -23.4; -14.8
C#CCC(=C)C=CC(=O)O + methane, C ⇌ ethylacetylene, C#CCC + C=CC=CC(=O)O: exchange of groups with methane; 4.8; 2.5
C#CCC(=C)C=CC(=O)O + hydrogen, [H][H] ⇌ C#CCC(=C)CCC(=O)O: hydrogenation of the C=C bond; -23.8; -15.1
C#CCC(=C)C=CS + chlorine, ClCl ⇌ C#CC(Cl)C(=C)C=CS + hydrogen chloride, Cl: chlorination of a saturated carbon; -24.7; -23.9
C#CCC(=C)C=CS + methane, C ⇌ acetylene, C#C + C=C(C=CS)CC: exchange of groups with methane; 6.6; 6.8
C#CCC=CC(=C)CN + hydrogen, [H][H] ⇌ C#CCCCC(=C)CN: hydrogenation of the C=C bond; -26.3; -17.6
C#CCC=CC(=C)CN + 1,3-butadiene, C=CC=C ⇌ C#CCC1CC=CCC1C(=C)CN: Diels-Alder reaction with 1,3-butadiene; -36.5; -21.2
C#CCC=CC(=C)c1ccc(Cl)cc1 + hydrogen, [H][H] ⇌ C#CCC=CC(C)c1ccc(Cl)cc1: hydrogenation of the C=C bond; -24.9; -16.2
C#CCC=CC(=C)c1ccc(Cl)cc1 + nitric acid, O[N+](=O)[O-] ⇌ C#CCC=CC(=C)c1ccc(Cl)cc1[N+](=O)[O-] + water, O: nitration of the aromatic ring with nitric acid; -26.7; -24.8
C#CCC=CC(=C)c1ccc(OC)cc1 + hydrogen bromide, Br ⇌ C#CCC(Br)CC(=C)c1ccc(OC)cc1: addition of hydrogen bromide to the C=C bond; -15.6; -4.2
C#CCC=CC(=C)c1ccc(OC)cc1 + 1,3-butadiene, C=CC=C ⇌ C#CCC=CC1(c2ccc(OC)cc2)CC=CCC1: Diels-Alder reaction with 1,3-butadiene; -32.9; -17.7